## Geometry, computed (gas phase, Å, at the energy minimum)

22
C7H11BO3
H -3.11 0.67 -1.63
H -0.33 -1.07 -2.10
B -1.25 0.38 -1.22
H -0.33 1.80 0.13
H -1.68 -0.79 1.13
C -0.01 0.88 -0.36
H -1.18 0.57 2.11
C -0.84 -0.38 1.69
H 1.19 0.26 1.34
O -2.42 1.06 -1.09
O 1.52 -0.95 -2.14
C -0.17 -2.06 3.65
O -1.22 -0.70 -2.05
C 1.25 1.25 -1.16
C 1.96 0.16 -1.91
H 2.96 0.43 -2.27
C 0.34 -0.12 0.75
H 0.66 -1.08 0.32
C -0.49 -1.29 2.77
H 2.00 1.70 -0.50
H 0.10 -2.73 4.43
H 1.03 2.02 -1.91
SMILES: C#CCC[C@@H](CC=O)B(O)O

25
C10H12N2O
C -1.11 0.65 -0.55
C 0.34 0.73 -0.87
H 0.92 -0.80 -2.93
H -3.97 -0.24 -1.61
H 0.80 1.40 -0.15
H -4.03 0.76 0.93
C 0.75 -1.39 -2.03
N 0.90 2.28 2.72
C -1.81 0.98 0.56
C 2.34 0.35 1.68
H 0.50 -2.25 0.29
C 1.53 -0.90 1.50
H 1.39 -1.53 2.36
H 0.48 1.16 -1.86
H 1.43 -2.24 -2.05
C 1.55 1.44 2.27
H -1.41 1.41 1.46
H 2.73 0.68 0.72
C -3.19 0.14 -0.97
H -0.28 -1.75 -2.04
N 1.06 -0.56 -0.87
H 3.19 0.17 2.34
C 1.00 -1.28 0.33
C -3.18 0.64 0.28
O -1.94 0.13 -1.50
SMILES: CN(/C=C\CC#N)Cc1ccco1

20
C6H9NO3S
H -3.26 0.82 0.58
C -2.93 -1.05 1.57
C 2.46 -0.58 -0.84
C -3.72 -0.17 0.65
H -0.91 -1.90 1.93
C -1.48 -1.25 1.28
O -3.40 -1.61 2.54
H 1.99 2.31 -1.08
O 0.38 -0.96 0.17
H 2.86 -0.56 -1.85
C 3.04 2.12 -0.90
S 3.27 0.69 0.17
H 2.68 -1.53 -0.37
H -4.74 -0.09 1.03
C 0.99 -0.32 -0.89
H -3.73 -0.59 -0.35
O 0.42 0.36 -1.69
N -0.98 -0.65 0.27
H 3.56 1.98 -1.84
H 3.48 2.96 -0.37
SMILES: CSCC(=O)O/N=C/C(C)=O